**Conformers (calculated, isolated molecules, atoms numbered as in the SMILES, hydrogens last, ±0.1 kcal/mol)**

**COc1ccc(CC(=N)CF)cc1**

conformer,shape,ΔE (kcal/mol)
1,C1-O2-C3-C4 -1°; C5-C6-C7-C8 118°; C6-C7-C8-N9 113°; C7-C8-C10-F11 179°,0.00
2,C1-O2-C3-C4 -179°; C5-C6-C7-C8 -113°; C6-C7-C8-N9 -116°; C7-C8-C10-F11 180°,0.05
3,C1-O2-C3-C4 -1°; C5-C6-C7-C8 -93°; C6-C7-C8-N9 4°; C7-C8-C10-F11 -36°,0.52
4,C1-O2-C3-C4 -1°; C5-C6-C7-C8 86°; C6-C7-C8-N9 0°; C7-C8-C10-F11 -38°,0.56
5,C1-O2-C3-C4 -180°; C5-C6-C7-C8 -76°; C6-C7-C8-N9 116°; C7-C8-C10-F11 -44°,1.16

**COc1ccc(CC(=N)OC(C)=O)cc1**

conformer,shape,ΔE (kcal/mol)
1,C1-O2-C3-C4 0°; C5-C6-C7-C8 -112°; C6-C7-C8-N9 -133°; C7-C8-O10-C11 51°; C8-O10-C11-C12 -165°,0.00
2,C1-O2-C3-C4 -179°; C5-C6-C7-C8 -111°; C6-C7-C8-N9 -131°; C7-C8-O10-C11 51°; C8-O10-C11-C12 -166°,0.10
3,C1-O2-C3-C4 -179°; C5-C6-C7-C8 -103°; C6-C7-C8-N9 -112°; C7-C8-O10-C11 -173°; C8-O10-C11-C12 177°; hydrogen bond N9-H···O13 2.01 Å,0.19
4,C1-O2-C3-C4 0°; C5-C6-C7-C8 -69°; C6-C7-C8-N9 111°; C7-C8-O10-C11 171°; C8-O10-C11-C12 -176°; hydrogen bond N9-H···O13 2.01 Å,0.19
5,C1-O2-C3-C4 -180°; C5-C6-C7-C8 -109°; C6-C7-C8-N9 -111°; C7-C8-O10-C11 -167°; C8-O10-C11-C12 178°; hydrogen bond N9-H···O13 2.02 Å,0.20

**COc1ccc(CC(=N)S)cc1**

conformer,shape,ΔE (kcal/mol)
1,C1-O2-C3-C4 0°; C5-C6-C7-C8 117°; C6-C7-C8-N9 123°; C7-C8-S10-H21 14°,0.00
2,C1-O2-C3-C4 -179°; C5-C6-C7-C8 -117°; C6-C7-C8-N9 -123°; C7-C8-S10-H21 -14°,0.09
3,C1-O2-C3-C4 179°; C5-C6-C7-C8 84°; C6-C7-C8-N9 1°; C7-C8-S10-H21 -180°,0.12
4,C1-O2-C3-C4 0°; C5-C6-C7-C8 66°; C6-C7-C8-N9 -114°; C7-C8-S10-H21 177°,1.14

**COc1ccc(CC(=N)SC)cc1**

conformer,shape,ΔE (kcal/mol)
1,C1-O2-C3-C4 -179°; C5-C6-C7-C8 88°; C6-C7-C8-N9 3°; C7-C8-S10-C11 -179°,0.00
2,C1-O2-C3-C4 1°; C5-C6-C7-C8 -81°; C6-C7-C8-N9 -77°; C7-C8-S10-C11 -176°,1.60

**COc1ccc(CC=N)cc1**

conformer,shape,ΔE (kcal/mol)
1,C1-O2-C3-C4 180°; C5-C6-C7-C8 92°; C6-C7-C8-N9 -1°,0.00
2,C1-O2-C3-C4 0°; C5-C6-C7-C8 -108°; C6-C7-C8-N9 -118°,0.16
3,C1-O2-C3-C4 -1°; C5-C6-C7-C8 -72°; C6-C7-C8-N9 118°,0.22
4,C1-O2-C3-C4 180°; C5-C6-C7-C8 -66°; C6-C7-C8-N9 120°,1.15
5,C1-O2-C3-C4 -180°; C5-C6-C7-C8 -115°; C6-C7-C8-N9 -122°,1.21

**CP(C)C(=N)CCCO**

conformer,shape,ΔE (kcal/mol)
1,C1-P2-C4-N5 -112°; P2-C4-C6-C7 100°; C4-C6-C7-C8 -56°; C6-C7-C8-O9 -57°; C7-C8-O9-H23 92°,0.00
2,C1-P2-C4-N5 -74°; P2-C4-C6-C7 -87°; C4-C6-C7-C8 -75°; C6-C7-C8-O9 69°; C7-C8-O9-H23 -67°; hydrogen bond O9-H···N5 2.07 Å,1.12
3,C1-P2-C4-N5 -11°; P2-C4-C6-C7 85°; C4-C6-C7-C8 -178°; C6-C7-C8-O9 -61°; C7-C8-O9-H23 -179°,1.62
4,C1-P2-C4-N5 -145°; P2-C4-C6-C7 -97°; C4-C6-C7-C8 175°; C6-C7-C8-O9 -64°; C7-C8-O9-H23 178°,2.33